**Isomers (computed, isolated molecules, 298.15 K)**

**C11H16NOP (±0.6 kcal/mol)**

isomer                           enthalpy above the lowest of these (kcal/mol)
CC(=O)Nc1cccc(CP(C)C)c1          0.0
CC(=O)N[C@@H](c1ccccc1)P(C)C     3.3
CC(=O)NCc1cccc(P(C)C)c1          3.5
Cc1c(CNC=O)cccc1P(C)C            8.6
CP(C)CN(C=O)Cc1ccccc1            14.2
Cc1ccc([P@@](C)[C@H](C)C=O)nc1C  18.3
CP(C)COC(=N)Cc1ccccc1            21.9
C/N=C(\CP(C)C)Oc1ccccc1          29.3
CCOC[P@@](C)/C=C/c1ccccn1        42.9
Cc1ccc(C[C@@H](N=O)P(C)C)cc1     62.9
CP(C)C[C@@H](Cc1ccccc1)N=O       64.9

**C12H16ClNO2 (±0.7 kcal/mol)**

isomer                             enthalpy above the lowest of these (kcal/mol)
CN(C)[C@@H](O)CC(=O)Cc1ccc(Cl)cc1  0.0
CN(C)CC(=O)C[C@@H](O)c1ccc(Cl)cc1  3.9

**C16H28F3N3O2 (±0.3 kcal/mol)**

isomer                                                                 enthalpy above the lowest of these (kcal/mol)
NC[C@@H]1[C@@H]2[C@@H](N)CCC[C@@H](N)[C@@]21O[C@@H](OC(F)(F)F)C1CCCC1  0.0
NC[C@@H]1[C@@H]2[C@H](N)CCC[C@@H](N)[C@@]21O[C@@H](OC(F)(F)F)C1CCCC1   4.6
NC[C@@H]1[C@@H]2[C@@H](N)CCC[C@@H](N)[C@]21O[C@H](OC(F)(F)F)C1CCCC1    8.7
NC[C@@H]1[C@@H]2[C@@H](N)CCC[C@@H](N)[C@]21O[C@@H](OC(F)(F)F)C1CCCC1   8.9

**C9H12BFO3 (±0.6 kcal/mol)**

isomer                       enthalpy above the lowest of these (kcal/mol)
COc1ccc([C@@H](F)CB(O)O)cc1  0.0
COc1ccc(C[C@@H](F)B(O)O)cc1  3.4